Distorted molecules: calculated positions (Å) and forces (eV/Å, ±0.009); atoms in the order of the SMILES, hydrogens last

O=C[C@H](Cl)COc1ccccc1

Energy above the relaxed shape: 1.753 eV

{"atoms": ["O", "C", "C", "Cl", "C", "O", "C", "C", "C", "C", "C", "C", "H", "H", "H", "H", "H", "H", "H", "H", "H"],
 "positions": [[0.618, -4.043, 0.802], [-0.258, -3.657, 1.569], [-0.752, -2.265, 1.701], [-2.492, -2.247, 1.647], [-0.096, -1.393, 0.544], [-0.535, -0.072, 0.813], [-0.017, 0.871, -0.157], [0.744, 0.631, -1.265], [1.014, 1.626, -2.139], [0.674, 2.872, -1.821], [-0.085, 3.231, -0.617], [-0.393, 2.28, 0.211], [-0.738, -4.312, 2.3], [-0.4, -1.779, 2.611], [0.87, -1.562, 0.486], [-0.558, -1.793, -0.438], [0.912, -0.389, -1.447], [1.59, 1.374, -2.984], [0.966, 3.856, -2.474], [-0.365, 4.292, -0.49], [-1.036, 2.395, 1.14]],
 "forces": [[-1.311, 0.743, 0.953], [1.141, -1.146, -0.106], [2.013, 1.949, -1.96], [-0.461, -0.031, 0.049], [-7.394, -0.919, -0.23], [2.02, 1.016, -2.279], [-1.668, 2.29, 3.024], [-1.952, -2.199, 2.398], [1.082, 0.476, -0.756], [-0.581, 5.943, -0.376], [1.811, 2.518, -3.724], [-1.683, -5.296, 2.933], [-0.02, -0.603, -0.062], [-0.228, -0.382, 0.325], [4.854, -0.304, 0.14], [0.621, 0.72, 1.268], [0.691, -1.086, -0.68], [0.468, 0.079, -1.021], [-0.657, -2.875, 1.323], [0.227, -0.817, 0.071], [1.028, -0.075, -1.291]]}

C=CCCN(C)/C=C\SC

Energy above the relaxed shape: 2.472 eV

{"atoms": ["C", "C", "C", "C", "N", "C", "C", "C", "S", "C", "H", "H", "H", "H", "H", "H", "H", "H", "H", "H", "H", "H", "H", "H", "H"],
 "positions": [[-2.403, -1.217, -2.367], [-1.926, -0.956, -1.248], [-0.569, -0.16, -1.05], [0.403, -1.141, -0.333], [1.803, -0.5, -0.087], [2.583, -0.274, -1.221], [1.797, 0.477, 0.967], [1.004, 0.836, 1.959], [-0.656, 0.187, 2.44], [-1.6, 1.843, 2.525], [-1.991, -1.036, -3.341], [-3.409, -1.875, -2.348], [-2.358, -1.231, -0.188], [-0.671, 0.682, -0.457], [-0.174, 0.025, -1.993], [0.064, -1.536, 0.585], [0.672, -1.964, -0.962], [3.57, 0.055, -0.749], [2.242, 0.448, -1.836], [2.767, -1.29, -1.618], [2.704, 1.005, 1.009], [1.305, 1.597, 2.577], [-2.483, 1.475, 2.928], [-1.139, 2.423, 3.16], [-1.64, 2.109, 1.562]],
 "forces": [[-5.585, -3.87, -4.512], [3.832, 2.741, 7.877], [-1.219, -4.336, 0.769], [2.599, 1.898, -1.125], [-4.585, 0.105, 3.923], [3.823, -2.358, 2.776], [0.707, -1.603, -2.424], [-3.392, -2.024, -0.202], [0.987, 1.363, -0.235], [0.215, -5.584, -0.358], [0.231, 0.349, -0.069], [2.261, 1.578, -0.435], [0.444, 0.35, -2.47], [-0.394, 1.736, 0.97], [0.682, 0.755, -1.691], [-0.535, -0.104, 0.959], [-0.272, -0.592, -0.596], [-0.841, -0.214, -1.221], [-1.106, 2.099, -2.566], [-0.049, 0.866, -0.69], [1.284, 0.642, -0.286], [0.847, 1.536, 1.405], [-1.904, -0.135, 0.466], [2.43, 3.243, 3.017], [-0.46, 1.563, -3.283]]}

C[S@](=O)NC(=O)NC1CC1

Energy above the relaxed shape: 2.232 eV

{"atoms": ["C", "S", "O", "N", "C", "O", "N", "C", "C", "C", "H", "H", "H", "H", "H", "H", "H", "H", "H", "H"],
 "positions": [[2.281, 1.057, 2.35], [1.908, -0.674, 1.842], [2.999, -1.078, 0.942], [0.749, -0.031, 0.663], [-0.587, 0.261, 1.079], [-0.795, 0.488, 2.151], [-1.533, 0.223, 0.068], [-1.203, 0.279, -1.354], [-0.826, -1.085, -1.949], [-2.181, -0.378, -2.348], [2.702, 1.539, 1.532], [3.168, 0.835, 3.232], [1.502, 1.503, 2.864], [0.842, -0.485, -0.289], [-2.362, 0.535, 0.356], [-0.67, 1.058, -1.697], [-0.798, -1.987, -1.359], [-0.062, -1.006, -2.784], [-3.019, -0.883, -1.839], [-2.338, 0.022, -3.189]],
 "forces": [[3.811, -3.694, 3.645], [-0.598, 2.038, -1.494], [-0.007, -0.162, 0.518], [-0.733, -1.017, -1.732], [3.365, -2.503, -9.522], [-2.546, 2.176, 10.059], [3.915, -1.056, -2.23], [-2.148, -4.339, 1.354], [0.161, 2.023, -2.621], [2.053, -4.059, 8.767], [0.537, 0.858, -1.354], [-2.179, 0.858, -2.438], [-1.722, 0.844, 0.576], [0.064, 0.501, 1.709], [-3.94, 1.606, 1.169], [1.687, 2.727, -0.913], [-0.316, 0.149, 0.086], [-0.866, -0.344, 1.271], [0.332, 0.571, -0.515], [-0.87, 2.82, -6.334]]}

N/C=C/C=C/C=C/c1ccc([N+](=O)[O-])cc1

Energy above the relaxed shape: 0.383 eV

{"atoms": ["N", "C", "C", "C", "C", "C", "C", "C", "C", "C", "C", "N", "O", "O", "C", "C", "H", "H", "H", "H", "H", "H", "H", "H", "H", "H", "H", "H"],
 "positions": [[-1.288, -1.517, 6.495], [-0.714, -1.481, 5.239], [-1.203, -0.82, 4.172], [-0.499, -0.756, 2.919], [-0.941, -0.106, 1.819], [-0.209, -0.067, 0.581], [-0.64, 0.575, -0.524], [0.051, 0.651, -1.805], [1.317, 0.088, -2.03], [1.932, 0.18, -3.265], [1.276, 0.847, -4.293], [1.924, 0.947, -5.601], [1.334, 1.555, -6.483], [3.017, 0.415, -5.736], [0.028, 1.418, -4.114], [-0.575, 1.315, -2.869], [-2.257, -1.255, 6.541], [-1.075, -2.325, 7.052], [0.24, -1.99, 5.166], [-2.157, -0.309, 4.249], [0.455, -1.272, 2.865], [-1.892, 0.416, 1.856], [0.738, -0.597, 0.566], [-1.596, 1.086, -0.475], [1.831, -0.426, -1.231], [2.788, -0.198, -3.424], [-0.45, 1.926, -4.936], [-1.551, 1.753, -2.714]],
 "forces": [[0.003, 0.008, 0.008], [0.038, -0.011, -0.021], [-0.016, 0.005, -0.003], [-0.028, 0.017, 0.001], [0.025, -0.023, 0.009], [0.015, -0.009, -0.006], [0.009, -0.014, 0.025], [-0.012, 0.0, -0.019], [-0.075, 0.056, -0.021], [-5.902, 2.635, 1.003], [-0.079, 0.018, 0.071], [-0.034, 0.006, 0.008], [-0.007, 0.009, -0.014], [0.021, -0.021, 0.05], [-0.032, 0.03, -0.039], [0.039, -0.028, 0.003], [-0.016, 0.001, 0.005], [0.002, -0.011, 0.003], [-0.021, 0.011, 0.002], [0.01, -0.001, -0.004], [0.009, -0.002, -0.004], [-0.007, 0.004, 0.005], [-0.013, 0.012, 0.001], [-0.017, 0.013, -0.001], [0.013, -0.012, 0.007], [6.084, -2.703, -1.088], [0.0, -0.002, 0.016], [-0.011, 0.011, 0.004]]}